Calculated positions (Å), a molecule relaxed and distorted. Atoms in the order of the SMILES, hydrogens last

# C=C([SiH3])/C=C\[Si](C)(C)C

Relaxed:
atom x y z
C1 1.28 1.97 0.68
C2 -0.03 1.84 0.95
Si3 -1.24 3.16 0.42
C4 -0.54 0.68 1.70
C5 -0.47 -0.61 1.31
Si6 0.13 -1.32 -0.32
C7 -0.36 -0.25 -1.77
C8 1.97 -1.60 -0.33
C9 -0.73 -2.97 -0.48
H10 1.99 1.23 1.01
H11 1.66 2.82 0.13
H12 -1.99 3.66 1.59
H13 -0.50 4.27 -0.21
H14 -2.21 2.60 -0.54
H15 -1.03 0.91 2.64
H16 -0.89 -1.33 2.00
H17 0.20 0.69 -1.80
H18 -1.42 0.00 -1.74
H19 -0.16 -0.78 -2.70
H20 2.27 -2.17 -1.21
H21 2.29 -2.17 0.55
H22 2.52 -0.66 -0.34
H23 -0.47 -3.63 0.35
H24 -1.81 -2.86 -0.49
H25 -0.44 -3.47 -1.41

6.74 eV higher:
atom x y z
C1 1.25 1.75 0.84
C2 0.00 1.80 1.05
Si3 -1.16 3.26 0.49
C4 -0.36 0.69 1.81
C5 -0.38 -0.62 1.28
Si6 0.06 -1.13 -0.24
C7 -0.28 -0.27 -1.88
C8 2.00 -1.61 -0.15
C9 -0.90 -3.04 -0.39
H10 2.01 1.02 1.04
H11 1.74 2.78 0.27
H12 -1.93 3.64 1.61
H13 -0.54 4.43 -0.22
H14 -2.24 2.48 -0.60
H15 -0.94 0.76 2.52
H16 -0.97 -1.54 1.98
H17 0.14 0.60 -1.94
H18 -1.49 0.05 -1.88
H19 -0.30 -0.91 -2.63
H20 2.23 -2.13 -1.17
H21 2.22 -2.20 0.56
H22 2.50 -0.61 -0.35
H23 -0.30 -3.58 0.44
H24 -1.94 -2.94 -0.70
H25 -0.47 -3.46 -1.39